# Effects of one substituent, computed (isolated molecules, 298.15 K, machine-learned potential, ±0.5 kcal/mol)

## Bond dissociation enthalpy

substituent: molecule, product, bond dissociation enthalpy (kcal/mol)
formyl: O=CCC#CC[N+](=O)[O-], [C]#CCC=O + [CH2][N+](=O)[O-], 120.5
ethynyl: C#CCC#CC[N+](=O)[O-], [C]#CCC#C + [CH2][N+](=O)[O-], 120.7
aminomethyl: NCCC#CC[N+](=O)[O-], [C]#CCCN + [CH2][N+](=O)[O-], 121.6
methylthio: CSCC#CC[N+](=O)[O-], [C]#CCSC + [CH2][N+](=O)[O-], 121.6
carbamoyl: NC(=O)CC#CC[N+](=O)[O-], [C]#CCC(N)=O + [CH2][N+](=O)[O-], 123.0

## Proton affinity

substituent: molecule, product, proton affinity (kcal/mol)
nitro: CP(C)CC(=O)C(=O)C[N+](=O)[O-], CP(C)CC(=[OH+])C(=O)C[N+](=O)[O-], 192.5
trifluoromethoxy: CP(C)CC(=O)C(=O)COC(F)(F)F, CP(C)CC(=[OH+])C(=O)COC(F)(F)F, 195.4
cyclopropyl: CP(C)CC(=O)C(=O)CC1CC1, CP(C)CC(=[OH+])C(=O)CC1CC1, 200.0
H: CC(=O)C(=O)CP(C)C, CC(=O)C(=[OH+])CP(C)C, 200.1
chloromethyl: CP(C)CC(=O)C(=O)CCCl, CP(C)CC(=[OH+])C(=O)CCCl, 200.4

methoxy: COCOCOC, COCOC[OH+]C, 202.0
2-thienyl: COCOCc1cccs1, C[OH+]COCc1cccs1, 202.0
formyl: COCOCC=O, C[OH+]COCC=O, 205.6
4-aminophenyl: COCOCc1ccc(N)cc1, C[OH+]COCc1ccc(N)cc1, 207.7
hydroxymethyl: COCOCCO, C[OH+]COCCO, 208.8